Distorted molecules: calculated positions (nm), relaxed positions (nm), forces (kJ/mol/nm, ±9) and work on the way back, half of force times distance (kJ/mol); atoms in the order of the SMILES, hydrogens last

## C/C=C\[C@@H](O)C=O

atom x y z x0 y0 z0 Fx Fy Fz work
C1 0.0398 0.1844 -0.0921 0.0403 0.1904 -0.0941 1372 3964 -249 12.5
C2 0.0165 0.0542 -0.1415 0.0149 0.0518 -0.1440 -1081 -1889 489 2.5
C3 -0.0303 -0.0450 -0.0656 -0.0265 -0.0537 -0.0736 433 -2765 -2819 24.1
C4 -0.0568 -0.0603 0.0766 -0.0554 -0.0576 0.0738 975 2697 715 3.3
O5 -0.1660 -0.1351 0.0996 -0.1717 -0.1311 0.1006 -2430 -190 -469 6.3
C6 0.0626 -0.1191 0.1463 0.0630 -0.1202 0.1446 1097 8763 -5734 0.3
O7 0.0498 -0.2145 0.2000 0.0521 -0.2213 0.2096 -550 -9995 6136 62.8
H8 0.1484 0.2128 -0.1024 0.1460 0.2156 -0.1033 -941 -109 3 1.0
H9 0.0133 0.2094 0.0091 0.0118 0.2040 0.0100 -95 -570 592 1.9
H10 -0.0179 0.2605 -0.1492 -0.0148 0.2628 -0.1541 485 -369 -37 0.4
H11 0.0268 0.0360 -0.2470 0.0320 0.0365 -0.2500 188 -47 -154 0.7
H12 -0.0410 -0.1440 -0.1204 -0.0414 -0.1487 -0.1235 -92 1111 676 -3.6
H13 -0.0659 0.0439 0.1158 -0.0653 0.0441 0.1132 -211 -459 260 -0.4
H14 -0.1520 -0.2084 0.1581 -0.1448 -0.2035 0.1588 694 -356 470 1.8
H15 0.1588 -0.0670 0.1309 0.1597 -0.0692 0.1322 159 215 118 -0.1

Sum of the work: 113.4 kJ/mol. Energy above the relaxed shape: 107.7 kJ/mol

## C#CC/C=C/C=C/C=C/CC(=O)O

atom x y z x0 y0 z0 Fx Fy Fz work
C1 -0.4772 0.3724 -0.2327 -0.4772 0.3724 -0.2327 57 0 11 0.0
C2 -0.3598 0.3736 -0.2055 -0.3598 0.3736 -0.2055 -56 5 -12 0.0
C3 -0.2170 0.3723 -0.1734 -0.2170 0.3723 -0.1734 12 0 -22 0.0
C4 -0.1608 0.2330 -0.1702 -0.1608 0.2330 -0.1702 -30 156 101 0.0
C5 -0.0985 0.1804 -0.0638 -0.0985 0.1804 -0.0638 123 -1097 -831 0.0
C6 -0.0440 0.0419 -0.0684 -0.0432 0.0467 -0.0612 953 3175 5666 28.4
C7 0.0205 -0.0057 0.0453 0.0205 -0.0057 0.0453 -732 -123 -1969 0.0
C8 0.0760 -0.1392 0.0477 0.0760 -0.1392 0.0477 50 8 138 0.0
C9 0.1393 -0.1914 0.1536 0.1393 -0.1914 0.1536 35 -65 37 0.0
C10 0.1946 -0.3301 0.1563 0.1946 -0.3301 0.1563 -1 42 1 0.0
C11 0.3382 -0.3348 0.2017 0.3382 -0.3348 0.2017 -16 19 -11 0.0
O12 0.3995 -0.2448 0.2525 0.3995 -0.2448 0.2525 0 -2 5 0.0
O13 0.3918 -0.4568 0.1807 0.3918 -0.4568 0.1807 54 -26 12 0.0
H14 -0.5806 0.3719 -0.2563 -0.5806 0.3719 -0.2563 -24 -1 -4 0.0
H15 -0.2007 0.4208 -0.0771 -0.2007 0.4208 -0.0771 -1 0 7 0.0
H16 -0.1642 0.4317 -0.2483 -0.1642 0.4317 -0.2483 -1 11 -3 0.0
H17 -0.1729 0.1738 -0.2601 -0.1729 0.1738 -0.2601 -7 5 -7 0.0
H18 -0.0878 0.2400 0.0263 -0.0878 0.2400 0.0263 98 -213 25 0.0
H19 -0.0542 -0.0132 -0.1510 -0.0542 -0.0132 -0.1510 -361 -1997 -2962 0.0
H20 0.0317 0.0542 0.1350 0.0317 0.0542 0.1350 -114 123 -171 0.0
H21 0.0645 -0.1989 -0.0423 0.0645 -0.1989 -0.0423 2 -3 4 0.0
H22 0.1525 -0.1319 0.2432 0.1525 -0.1319 0.2432 -1 0 -8 0.0
H23 0.1870 -0.3783 0.0589 0.1870 -0.3783 0.0589 4 -4 1 0.0
H24 0.1390 -0.3931 0.2263 0.1390 -0.3931 0.2263 -8 -16 7 0.0
H25 0.4823 -0.4528 0.2144 0.4823 -0.4528 0.2144 -34 1 -12 0.0

Sum of the work: 28.4 kJ/mol. Energy above the relaxed shape: 27.4 kJ/mol

## C=C(C)/C=C(/Oc1ccccc1)C1CC1

atom x y z x0 y0 z0 Fx Fy Fz work
C1 0.1996 -0.2706 0.0743 0.1996 -0.2706 0.0743 3185 -7422 9238 0.0
C2 0.1689 -0.1989 -0.0147 0.1647 -0.1892 -0.0269 -4142 9751 -12346 131.3
C3 0.2139 -0.2193 -0.1656 0.2139 -0.2193 -0.1656 145 -638 1598 0.0
C4 0.0788 -0.0750 0.0040 0.0788 -0.0750 0.0040 715 -1265 816 0.0
C5 0.0287 0.0220 -0.0748 0.0287 0.0220 -0.0748 301 -422 -26 0.0
O6 -0.0542 0.1203 -0.0240 -0.0542 0.1203 -0.0240 2 -8 23 0.0
C7 -0.1043 0.1056 0.1035 -0.1043 0.1056 0.1035 -7 20 36 0.0
C8 -0.0496 0.1810 0.2063 -0.0496 0.1810 0.2063 -17 -23 -8 0.0
C9 -0.1042 0.1715 0.3340 -0.1042 0.1715 0.3340 9 -3 -32 0.0
C10 -0.2122 0.0873 0.3579 -0.2122 0.0873 0.3579 -9 13 35 0.0
C11 -0.2662 0.0125 0.2537 -0.2662 0.0125 0.2537 -2 -23 2 0.0
C12 -0.2124 0.0212 0.1260 -0.2124 0.0212 0.1260 16 21 -11 0.0
C13 0.0488 0.0452 -0.2190 0.0488 0.0452 -0.2190 -13 35 -41 0.0
C14 -0.0678 0.0897 -0.3042 -0.0678 0.0897 -0.3042 3 -10 -5 0.0
C15 0.0430 0.1856 -0.2743 0.0430 0.1856 -0.2743 7 -7 5 0.0
H16 0.1660 -0.2520 0.1753 0.1660 -0.2520 0.1753 62 -145 160 0.0
H17 0.2623 -0.3569 0.0574 0.2623 -0.3569 0.0574 41 -116 185 0.0
H18 0.2712 -0.3118 -0.1649 0.2712 -0.3118 -0.1649 103 -62 -288 0.0
H19 0.2787 -0.1399 -0.2030 0.2787 -0.1399 -0.2030 -71 44 283 0.0
H20 0.1313 -0.2310 -0.2357 0.1313 -0.2310 -0.2357 -136 27 285 0.0
H21 0.0505 -0.0699 0.1084 0.0505 -0.0699 0.1084 -174 209 85 0.0
H22 0.0346 0.2454 0.1854 0.0346 0.2454 0.1854 -1 2 2 0.0
H23 -0.0620 0.2299 0.4145 -0.0620 0.2299 0.4145 -4 8 12 0.0
H24 -0.2544 0.0802 0.4571 -0.2544 0.0802 0.4571 8 1 -16 0.0
H25 -0.3503 -0.0530 0.2719 -0.3503 -0.0530 0.2719 -1 8 1 0.0
H26 -0.2522 -0.0365 0.0438 -0.2522 -0.0365 0.0438 -9 -9 -8 0.0
H27 0.1191 -0.0205 -0.2667 0.1191 -0.0205 -0.2667 -4 4 8 0.0
H28 -0.1616 0.1057 -0.2534 -0.1616 0.1057 -0.2534 -6 3 1 0.0
H29 -0.0747 0.0479 -0.4035 -0.0747 0.0479 -0.4035 0 3 1 0.0
H30 0.0221 0.2649 -0.2045 0.0221 0.2649 -0.2045 3 4 -2 0.0
H31 0.1127 0.2095 -0.3533 0.1127 0.2095 -0.3533 -5 1 7 0.0

Sum of the work: 131.3 kJ/mol. Energy above the relaxed shape: 117.1 kJ/mol

## C[C@@H](O[N+](=O)[O-])c1ccc(C(F)(F)F)cc1

atom x y z x0 y0 z0 Fx Fy Fz work
C1 -0.0302 0.0780 0.2886 -0.0302 0.0780 0.2886 22 19 18 0.0
C2 0.0211 -0.0349 0.2014 0.0211 -0.0349 0.2014 8 -17 27 0.0
O3 -0.0673 -0.1452 0.2323 -0.0673 -0.1452 0.2323 20 17 -7 0.0
N4 -0.0222 -0.2693 0.1829 -0.0222 -0.2693 0.1829 44 -5 -20 0.0
O5 0.0886 -0.2734 0.1353 0.0886 -0.2734 0.1353 -31 8 5 0.0
O6 -0.1029 -0.3565 0.1966 -0.1029 -0.3565 0.1966 -18 -9 10 0.0
C7 0.0164 -0.0018 0.0546 0.0164 -0.0018 0.0546 -27 7 -17 0.0
C8 0.1337 0.0256 -0.0147 0.1337 0.0256 -0.0147 -41 -22 -33 0.0
C9 0.1297 0.0606 -0.1491 0.1297 0.0606 -0.1491 141 113 -133 0.0
C10 0.0074 0.0669 -0.2145 0.0074 0.0669 -0.2145 -873 452 -236 0.0
C11 0.0016 0.0985 -0.3611 0.0016 0.0985 -0.3611 -959 878 -1087 0.0
F12 -0.0037 -0.0131 -0.4352 -0.0037 -0.0131 -0.4352 -666 1331 324 0.0
F13 0.1086 0.1674 -0.4019 0.1086 0.1674 -0.4019 -1474 -109 91 0.0
F14 -0.1393 0.1923 -0.4012 -0.1067 0.1707 -0.3920 3894 -2635 1096 97.0
C15 -0.1106 0.0386 -0.1464 -0.1106 0.0386 -0.1464 -118 -63 52 0.0
C16 -0.1060 0.0048 -0.0120 -0.1060 0.0048 -0.0120 34 -20 -27 0.0
H17 -0.0260 0.0499 0.3935 -0.0260 0.0499 0.3935 0 -4 -9 0.0
H18 -0.1328 0.1029 0.2624 -0.1328 0.1029 0.2624 -19 2 -8 0.0
H19 0.0318 0.1660 0.2728 0.0318 0.1660 0.2728 -6 -2 -5 0.0
H20 0.1224 -0.0626 0.2299 0.1224 -0.0626 0.2299 -10 -3 2 0.0
H21 0.2289 0.0186 0.0362 0.2289 0.0186 0.0362 17 -1 -16 0.0
H22 0.2209 0.0820 -0.2028 0.2209 0.0820 -0.2028 14 5 24 0.0
H23 -0.2054 0.0437 -0.1981 -0.2054 0.0437 -0.1981 41 55 -36 0.0
H24 -0.1975 -0.0175 0.0413 -0.1975 -0.0175 0.0413 7 4 -15 0.0

Sum of the work: 97.0 kJ/mol. Energy above the relaxed shape: 143.8 kJ/mol